## Effects of one substituent (computed, isolated molecules, 298.15 K, machine-learned potential, ±0.02 eV)

### Addition of hydrogen cyanide to the carbonyl group with C#N

substituent	molecule	product	reaction enthalpy (eV)
bromo	O=CCC(Br)CCCl	N#CC(O)CC(Br)CCCl	-0.593
propargyl	C#CCC(CC=O)CCCl	C#CCC(CCCl)CC(O)C#N	-0.582
tert-butyl	CC(C)(C)C(CC=O)CCCl	CC(C)(C)C(CCCl)CC(O)C#N	-0.559
isopropenyl	C=C(C)C(CC=O)CCCl	C=C(C)C(CCCl)CC(O)C#N	-0.548
H	O=CCCCCCl	N#CC(O)CCCCCl	-0.547
fluoromethyl	O=CCC(CF)CCCl	N#CC(O)CC(CF)CCCl	-0.535
ethyl	CCC(CC=O)CCCl	CCC(CCCl)CC(O)C#N	-0.521

### Bond dissociation enthalpy

substituent	molecule	product	bond dissociation enthalpy (eV)
vinyl	C=CCSSCCC#N	C=C[CH]SSCCC#N + [H]	3.631
4-fluorophenyl	N#CCCSSCc1ccc(F)cc1	N#CCCSS[CH]c1ccc(F)cc1 + [H]	3.765
4-methylphenyl	Cc1ccc(CSSCCC#N)cc1	Cc1ccc([CH]SSCCC#N)cc1 + [H]	3.820
methoxy	COCSSCCC#N	CO[CH]SSCCC#N + [H]	3.935
bromo	N#CCCSSCBr	N#CCCSS[CH]Br + [H]	4.118
H	CSSCCC#N	[CH2]SSCCC#N + [H]	4.151

substituent	molecule	product	bond dissociation enthalpy (eV)
H	Fc1ccccc1	Fc1[c]cccc1 + [H]	4.995
vinyl	C=Cc1cccc(F)c1	C=Cc1cc[c]c(F)c1 + [H]	5.002
carboxy	O=C(O)c1cccc(F)c1	O=C(O)c1cc[c]c(F)c1 + [H]	5.003
formyl	O=Cc1cccc(F)c1	O=Cc1cc[c]c(F)c1 + [H]	5.004
carbamoyl	NC(=O)c1cccc(F)c1	NC(=O)c1cc[c]c(F)c1 + [H]	5.007
ethynyl	C#Cc1cccc(F)c1	C#Cc1cc[c]c(F)c1 + [H]	5.009
cyano	N#Cc1cccc(F)c1	N#Cc1cc[c]c(F)c1 + [H]	5.017
bromo	Fc1cccc(Br)c1	Fc1[c]ccc(Br)c1 + [H]	5.024
chloro	Fc1cccc(Cl)c1	Fc1[c]ccc(Cl)c1 + [H]	5.026
acetamido	CC(=O)Nc1cccc(F)c1	CC(=O)Nc1cc[c]c(F)c1 + [H]	5.029
amino	Nc1cccc(F)c1	Nc1cc[c]c(F)c1 + [H]	5.038
dimethylamino	CN(C)c1cccc(F)c1	CN(C)c1cc[c]c(F)c1 + [H]	5.041